Computed conformers (gas phase, atoms numbered as in the SMILES, hydrogens last, from a machine-learned potential, ±0.004 eV):

N=C(CCF)OCc1ccc([N+](=O)[O-])cc1:

| conformer | shape | ΔE (eV) |
| --- | --- | --- |
| 1 | N1-C2-C3-C4 -118°; C2-C3-C4-F5 62°; N1-C2-O6-C7 0°; C2-O6-C7-C8 -84°; O6-C7-C8-C9 -74° | 0.000 |
| 2 | N1-C2-C3-C4 130°; C2-C3-C4-F5 -60°; N1-C2-O6-C7 -2°; C2-O6-C7-C8 -172°; O6-C7-C8-C9 45° | 0.010 |
| 3 | N1-C2-C3-C4 120°; C2-C3-C4-F5 -179°; N1-C2-O6-C7 0°; C2-O6-C7-C8 -179°; O6-C7-C8-C9 -100° | 0.047 |
| 4 | N1-C2-C3-C4 -160°; C2-C3-C4-F5 -76°; N1-C2-O6-C7 -3°; C2-O6-C7-C8 -175°; O6-C7-C8-C9 -165° | 0.080 |

C[Si](C)(C)[C@@H]1C(=O)NC(=O)[C@H]1c1cccs1:

| conformer | shape | ΔE (eV) |
| --- | --- | --- |
| 1 | C1-Si2-C5-C6 54°; C9-C11-C12-C13 -96° | 0.000 |
| 2 | C1-Si2-C5-C6 174°; C9-C11-C12-C13 86° | 0.002 |

CCCC(=O)Nc1cccc(OC)c1:

| conformer | shape | ΔE (eV) |
| --- | --- | --- |
| 1 | C1-C2-C3-C4 66°; C2-C3-C4-O5 44°; C3-C4-N6-C7 -177°; C4-N6-C7-C8 180°; C10-C11-O12-C13 179° | 0.000 |
| 2 | C1-C2-C3-C4 -65°; C2-C3-C4-O5 -39°; C3-C4-N6-C7 177°; C4-N6-C7-C8 -179°; C10-C11-O12-C13 -179° | 0.001 |
| 3 | C1-C2-C3-C4 -175°; C2-C3-C4-O5 48°; C3-C4-N6-C7 -179°; C4-N6-C7-C8 179°; C10-C11-O12-C13 180° | 0.022 |
| 4 | C1-C2-C3-C4 -66°; C2-C3-C4-O5 -40°; C3-C4-N6-C7 178°; C4-N6-C7-C8 1°; C10-C11-O12-C13 0° | 0.040 |